Bond strengths (calculated, gas phase, 298.15 K, ±2 kJ/mol)

**CP(C)C=CC(=O)CC(C)(C)C**

bond: radicals formed | bond dissociation enthalpy (kJ/mol)
C-P: methyl radical ([CH3]) + C[P]C=CC(=O)CC(C)(C)C | 288.9
C-C: [CH2]C(=O)C=CP(C)C + tert-butyl radical (C[C](C)C) | 334.6
C-C: CP(C)C=C[C]=O + [CH2]C(C)(C)C | 347.8
C-P: C[P]C + [CH]=CC(=O)CC(C)(C)C | 353.6
C-C: C[C](C)CC(=O)C=CP(C)C + methyl radical ([CH3]) | 359.3
C-H: CP(C)C=CC(=O)[CH]C(C)(C)C + hydrogen atom ([H]) | 385.6
C-C: [CH]=CP(C)C + CC(C)(C)C[C]=O | 392.0
C-H: [CH2]P(C)C=CC(=O)CC(C)(C)C + hydrogen atom ([H]) | 413.6
C-H: CP(C)[C]=CC(=O)CC(C)(C)C + hydrogen atom ([H]) | 428.5
C-H: [CH2]C(C)(C)CC(=O)C=CP(C)C + hydrogen atom ([H]) | 429.5
C-H: CP(C)C=[C]C(=O)CC(C)(C)C + hydrogen atom ([H]) | 438.9

**CS(=O)(=O)C=CC(=O)CS(C)(=O)=O**

C-S: [CH2]C(=O)C=CS(C)(=O)=O + C[S](=O)=O | 272.7
C-S: methyl radical ([CH3]) + CS(=O)(=O)CC(=O)C=C[S](=O)=O | 307.1
C-S: CS(=O)(=O)C=CC(=O)C[S](=O)=O + methyl radical ([CH3]) | 312.9
C-S: C[S](=O)=O + [CH]=CC(=O)CS(C)(=O)=O | 328.5
C-C: CS(=O)(=O)C=C[C]=O + [CH2]S(C)(=O)=O | 337.7
C-C: [CH]=CS(C)(=O)=O + CS(=O)(=O)C[C]=O | 405.1
C-H: CS(=O)(=O)[CH]C(=O)C=CS(C)(=O)=O + hydrogen atom ([H]) | 419.1
C-H: [CH2]S(=O)(=O)C=CC(=O)CS(C)(=O)=O + hydrogen atom ([H]) | 437.4
C-H: [CH2]S(=O)(=O)CC(=O)C=CS(C)(=O)=O + hydrogen atom ([H]) | 438.3
C-H: CS(=O)(=O)C=[C]C(=O)CS(C)(=O)=O + hydrogen atom ([H]) | 450.4
C-H: CS(=O)(=O)[C]=CC(=O)CS(C)(=O)=O + hydrogen atom ([H]) | 462.8